Bonds broken and formed (computed, gas phase, 298.15 K, bond dissociation enthalpies in kcal/mol, from a machine-learned potential, ±0.6 kcal/mol)

CC(=CCC#N)CC(=O)O + hydrogen sulfide, S -> methanethiol, CS + N#CCC=CCC(=O)O
Broken: C-C in CC(=CCC#N)CC(=O)O 100.4, S-H in hydrogen sulfide, S 90.9
Formed: C-S in methanethiol, CS 74.4, C-H in N#CCC=CCC(=O)O 110.1
ΔH = 191.3 - 184.5 = 6.8 kcal/mol

CC(=CCCO)c1ccc(N)cc1 + hydrogen peroxide, OO -> ethylene glycol, OCCO + CC(=CO)c1ccc(N)cc1
Broken: C-C in CC(=CCCO)c1ccc(N)cc1 101.3, O-O in hydrogen peroxide, OO 50.1
Formed: C-O in ethylene glycol, OCCO 95.7, C-O in CC(=CO)c1ccc(N)cc1 109.4
ΔH = 151.4 - 205.1 = -53.7 kcal/mol

CC(=CCCl)c1ccc(C#N)cc1 + chloromethane, CCl -> methane, C + CC(=CCCl)c1ccc(C#N)c(Cl)c1
Broken: H-C in CC(=CCCl)c1ccc(C#N)cc1 114.4, C-Cl in chloromethane, CCl 83.6
Formed: H-C in methane, C 104.7, C-Cl in CC(=CCCl)c1ccc(C#N)c(Cl)c1 96.4
ΔH = 198.0 - 201.1 = -3.1 kcal/mol